Vibrations (calculated, gas phase, harmonic)

CCO[C@](N)(c1ncc(Cl)[nH]1)[C@@H](CNCn1ncnn1)[C@@H](F)SC, C12H20ClFN8OS

Vibrational wavenumbers, cm⁻¹: 21, 24, 42, 48, 53, 64, 74, 75, 95, 106, 112, 118, 142, 151, 175, 189, 198, 217, 235, 252, 270, 274, 300, 313, 339, 348, 362, 378, 391, 404, 431, 440, 484, 499, 541, 572, 584, 604, 643, 656, 677, 684, 716, 732, 750, 757, 762, 825, 826, 838, 888, 894, 911, 947, 966, 986, 991, 1001, 1013, 1024, 1027, 1028, 1052, 1054, 1103, 1120, 1122, 1138, 1150, 1161, 1174, 1191, 1198, 1211, 1221, 1244, 1254, 1278, 1301, 1310, 1313, 1325, 1333, 1341, 1358, 1368, 1387, 1400, 1403, 1404, 1417, 1423, 1431, 1464, 1474, 1480, 1485, 1491, 1494, 1498, 1506, 1515, 1527, 1533, 1582, 1644, 3003, 3044, 3046, 3052, 3060, 3065, 3090, 3095, 3108, 3126, 3134, 3152, 3156, 3168, 3274, 3290, 3543, 3596, 3629, 3647
Zero-point energy: 219.6 kcal/mol
Entropy at 298.15 K (vibrations below 60 cm^-1 counted as 60): 701.2 J/(mol K)
Rotational constants (GHz): 0.278, 0.182, 0.153

CSc1cccc(Cl)c1C(C)=O, C9H9ClOS

Vibrational wavenumbers, cm⁻¹: 64, 77, 91, 127, 140, 155, 165, 182, 196, 249, 310, 368, 390, 429, 447, 546, 558, 604, 616, 720, 756, 760, 800, 804, 928, 978, 988, 996, 1003, 1036, 1066, 1103, 1150, 1171, 1221, 1277, 1294, 1357, 1390, 1460, 1465, 1470, 1474, 1482, 1496, 1600, 1623, 1765, 3044, 3051, 3119, 3148, 3158, 3164, 3193, 3206, 3216
Zero-point energy: 98.1 kcal/mol
Entropy at 298.15 K (vibrations below 60 cm^-1 counted as 60): 466.8 J/(mol K)
Rotational constants (GHz): 1.001, 0.636, 0.447

O/N=C/C=C/c1ccccc1, C9H9NO

Vibrational wavenumbers, cm⁻¹: 34, 80, 84, 162, 232, 280, 309, 355, 408, 419, 453, 517, 576, 627, 644, 700, 762, 850, 850, 867, 930, 954, 988, 989, 999, 1008, 1017, 1050, 1101, 1171, 1180, 1201, 1237, 1271, 1286, 1323, 1344, 1364, 1445, 1487, 1533, 1625, 1645, 1656, 1685, 3123, 3143, 3174, 3182, 3188, 3194, 3202, 3211, 3843
Zero-point energy: 100.0 kcal/mol
Entropy at 298.15 K (vibrations below 60 cm^-1 counted as 60): 413.3 J/(mol K)
Rotational constants (GHz): 4.798, 0.389, 0.360

O/N=C\C=C/c1ccccc1, C9H9NO

Vibrational wavenumbers, cm⁻¹: 41, 58, 122, 182, 237, 247, 350, 413, 425, 466, 493, 596, 625, 647, 709, 726, 766, 795, 830, 863, 924, 926, 945, 993, 1003, 1009, 1017, 1050, 1097, 1112, 1174, 1201, 1213, 1255, 1327, 1330, 1358, 1364, 1444, 1481, 1531, 1620, 1643, 1655, 1685, 3154, 3176, 3184, 3191, 3195, 3201, 3210, 3215, 3848
Zero-point energy: 100.5 kcal/mol
Entropy at 298.15 K (vibrations below 60 cm^-1 counted as 60): 407.5 J/(mol K)
Rotational constants (GHz): 3.211, 0.523, 0.468

O/N=C\C=C\c1ccccc1, C9H9NO

Vibrational wavenumbers, cm⁻¹: 26, 88, 101, 132, 236, 267, 307, 392, 408, 440, 479, 568, 612, 627, 700, 715, 763, 851, 855, 867, 915, 925, 932, 988, 999, 1009, 1017, 1050, 1101, 1161, 1175, 1201, 1236, 1275, 1325, 1328, 1344, 1363, 1398, 1484, 1533, 1624, 1647, 1664, 1684, 3138, 3174, 3177, 3184, 3192, 3201, 3210, 3220, 3851
Zero-point energy: 100.3 kcal/mol
Entropy at 298.15 K (vibrations below 60 cm^-1 counted as 60): 410.8 J/(mol K)
Rotational constants (GHz): 3.676, 0.449, 0.400

CC(C)[C@]1(N)CN[C@H]2C[C@H](C(F)(F)F)N[C@H]21, C10H18F3N3

Vibrational wavenumbers, cm⁻¹: 42, 63, 66, 90, 140, 174, 198, 222, 230, 243, 282, 287, 295, 324, 330, 350, 386, 443, 450, 456, 524, 534, 571, 598, 606, 625, 657, 736, 791, 810, 837, 857, 887, 913, 925, 936, 938, 977, 992, 1008, 1021, 1029, 1057, 1076, 1101, 1116, 1141, 1159, 1166, 1181, 1202, 1205, 1208, 1216, 1250, 1269, 1280, 1304, 1315, 1327, 1339, 1358, 1363, 1377, 1393, 1399, 1402, 1408, 1417, 1445, 1472, 1495, 1497, 1500, 1514, 1518, 1521, 1680, 2969, 3004, 3023, 3033, 3038, 3042, 3068, 3081, 3100, 3104, 3109, 3113, 3126, 3135, 3475, 3548, 3553, 3570
Zero-point energy: 182.4 kcal/mol
Entropy at 298.15 K (vibrations below 60 cm^-1 counted as 60): 513.0 J/(mol K)
Rotational constants (GHz): 1.048, 0.329, 0.286